Heats of reaction (computed, gas phase, 298.15 K, ±0.03 eV)

reaction	reaction enthalpy (eV)	Gibbs energy of reaction (eV)
CC(O)C(=O)CN ⇌ C=CC(=O)CN + water, O	0.543	0.054
C=CC(O)CN ⇌ C=CC(=O)CN + hydrogen, [H][H]	0.651	0.226
ethylene, C=C + CC(=O)CN ⇌ C=CC(=O)CN + methane, C	-0.204	-0.138
CCC(=O)CN ⇌ C=CC(=O)CN + hydrogen, [H][H]	1.325	0.969
acetaldehyde, CC=O + CCCC(=O)C=O ⇌ CC(=O)CCC(=O)C=O + methane, C	-0.480	-0.374
CC(=O)CCC(=O)C(O)O ⇌ CC(=O)CCC(=O)C=O + water, O	0.493	-0.034
ethane, CC + O=CCCC(=O)C=O ⇌ CC(=O)CCC(=O)C=O + methane, C	-0.454	-0.433
CC(CCC(=O)C=O)=NO + water, O ⇌ CC(=O)CCC(=O)C=O + hydroxylamine, NO	0.439	0.369
CC(=O)OOCC#CCCl + hydrogen chloride, Cl ⇌ CC#CCOOC(C)=O + chlorine, ClCl	1.060	1.002
propyne, C#CC + CCOOC(C)=O ⇌ CC#CCOOC(C)=O + methane, C	-0.088	-0.067
CC=CCOOC(C)=O ⇌ CC#CCOOC(C)=O + hydrogen, [H][H]	1.817	1.393
CC#CCOOC(=O)CCl + hydrogen chloride, Cl ⇌ CC#CCOOC(C)=O + chlorine, ClCl	0.968	0.927
CC(=O)ONCC(=O)CCl + hydrogen chloride, Cl ⇌ CC(=O)CNOC(C)=O + chlorine, ClCl	1.057	1.025
CC(=O)ONCC(C)(O)O ⇌ CC(=O)CNOC(C)=O + water, O	0.367	-0.212
COC(C)(O)CNOC(C)=O ⇌ CC(=O)CNOC(C)=O + methanol, CO	0.485	-0.104
CC(=O)ONCC(C)=NO + water, O ⇌ CC(=O)CNOC(C)=O + hydroxylamine, NO	0.502	0.418